Reaction enthalpies from bond strengths, calculated (gas phase, 298.15 K, bond dissociation enthalpies in kJ/mol, ±2 kJ/mol)

CNc1ccno1 + CCl (chloromethane) -> C (methane) + CNc1oncc1Cl: ΔH -2.1 kJ/mol
  broken: H-C in CNc1ccno1 509.8, C-Cl in CCl (chloromethane) 349.7
  formed: H-C in C (methane) 438.0, C-Cl in CNc1oncc1Cl 423.6

CNc1ccoc1 + C (methane) -> Cc1ccoc1 + CN (methylamine): ΔH -3.9 kJ/mol
  broken: C-N in CNc1ccoc1 436.2, C-H in C (methane) 438.0
  formed: C-C in Cc1ccoc1 461.8, N-H in CN (methylamine) 416.3

CNc1cnc[nH]1 + ClCl (chlorine) -> CNCl + Clc1cnc[nH]1: ΔH 10.5 kJ/mol
  broken: N-C in CNc1cnc[nH]1 439.4, Cl-Cl in ClCl (chlorine) 242.0
  formed: N-Cl in CNCl 248.8, C-Cl in Clc1cnc[nH]1 422.1